Heats of reaction, calculated (isolated molecules, 298.15 K, machine-learned potential, ±3 kJ/mol)

reaction	type	reaction enthalpy (kJ/mol)
COC(=O)CC(C)(C)S + C -> CC(C)S + CCC(=O)OC	exchange of groups with methane	20.1
COC(=O)CC(C)(C)S + ClCl -> COC(=O)CC(C)(S)CCl + Cl	chlorination of a saturated carbon	-119.0